Enthalpies of isomers, computed (gas phase, 298.15 K)

C8H12OS (±0.009 eV)

| isomer | enthalpy above the lowest of these (eV) |
| --- | --- |
| C=C[C@H](C)S/C=C\C(C)=O | 0.079 |
| C=C[C@H](C)S/C=C/C(C)=O | 0.000 |

C4H6N4O (±0.018 eV)

| isomer | enthalpy above the lowest of these (eV) |
| --- | --- |
| COc1ncc(N)nn1 | 0.860 |
| NN[C@H]1Cc2nonc21 | 4.858 |
| CNc1nncc(O)n1 | 0.300 |
| COc1cnc(N)nn1 | 0.763 |
| Nc1[nH]ncc1/C=N/O | 1.545 |
| CC(=O)Nc1cn[nH]n1 | 0.000 |
| CC(=O)Cc1nn[nH]n1 | 0.858 |
| CCn1nnc(C=O)n1 | 1.215 |

C6H13N (±0.007 eV)

| isomer | enthalpy above the lowest of these (eV) |
| --- | --- |
| CC(C)(C)/C=C\N | 0.079 |
| CC(C)(C)/C=C/N | 0.000 |

C9H12O4 (±0.01 eV)

| isomer | enthalpy above the lowest of these (eV) |
| --- | --- |
| C=CC[C@H](O)/C=C/C(=O)C(=O)OC | 0.000 |
| C=CC[C@H](O)/C=C\C(=O)C(=O)OC | 0.026 |

C5H9ClNP (±0.008 eV)

| isomer | enthalpy above the lowest of these (eV) |
| --- | --- |
| CP(C)/N=C\C=C/Cl | 0.126 |
| CP(C)/N=C/C=C/Cl | 0.017 |
| CP(C)/N=C/C=C\Cl | 0.000 |
| CP(C)/N=C\C=C\Cl | 0.135 |

C10H10O2S (±0.01 eV)

| isomer | enthalpy above the lowest of these (eV) |
| --- | --- |
| CC(=O)/C=C\[C@H](C=O)c1cccs1 | 0.019 |
| CC(=O)/C=C/[C@H](C=O)c1cccs1 | 0.000 |

C10H16N2 (±0.01 eV)

| isomer | enthalpy above the lowest of these (eV) |
| --- | --- |
| C=C[C@H](N/C=C/C#CC)N(C)C | 0.136 |
| C=C[C@H](N/C=C\C#CC)N(C)C | 0.000 |

C16H21BN2O3 (±0.04 eV)

| isomer | enthalpy above the lowest of these (eV) |
| --- | --- |
| CC(=O)N[C@]1(/C=C/c2cccc(B(O)O)c2)C[C@@H]2NCC[C@@H]21 | 0.120 |
| OB(O)[C@H]1CC[C@@H](Cc2cnc3ccccc3n2)CCOC1 | 0.000 |